Molecules in contact (calculated, gas phase, best geometry found, against the relaxed molecules far apart, ±0.4 kJ/mol):

| pair | binding energy (kJ/mol) | closest contact |
| --- | --- | --- |
| COC/C=N/N with benzene (c1ccccc1) | 19 | O···H 2.75 Å |
| acetamide (CC(N)=O) with chloroform (ClC(Cl)Cl) | 30 | O···H 2.07 Å |

14
CC(N)=O and ClC(Cl)Cl, binding energy 30 kJ/mol
C 0.1183 2.4590 -0.4232
C 0.1574 1.0514 0.1128
N -0.9013 0.6750 0.8672
O 1.0832 0.2946 -0.1342
H 1.1166 2.8815 -0.3645
H -0.1687 2.4177 -1.4727
H -0.5843 3.0954 0.1096
H -1.6753 1.2895 1.0242
H -0.9485 -0.2728 1.2003
Cl 1.4637 -4.0732 -0.5149
C 0.4338 -2.6875 -0.1964
Cl -0.2755 -2.8037 1.4231
Cl -0.8377 -2.5516 -1.4065
H 1.0183 -1.7754 -0.2248